# Computed acidities (gas phase, 298.15 K, ±1.9 kJ/mol)

## CC(O)(C#N)C(F)F

ion formed: atom, deprotonation enthalpy (kJ/mol)
CC([O-])(C#N)C(F)F: O, 1446.0

## C#CC=O (formylacetylene)

[C-]#CC=O: C, 1501.0

## OCC=CC1CCC1

[O-]CC=CC1CCC1: O, 1561.0